# Calculated tautomeric equilibria (gas phase, 298.15 K, from a machine-learned potential, ±0.5 kcal/mol)

| tautomer A | tautomer B | ΔH (A to B) (kcal/mol) | ΔG (A to B) (kcal/mol) |
| --- | --- | --- | --- |
| OC1=CC(Cl)CN1C(F)(F)F | O=C1CC(Cl)CN1C(F)(F)F | -20.0 | -20.1 |
| OC1=CC(Cl)CN1C1CC1 | O=C1CC(Cl)CN1C1CC1 | -23.0 | -23.1 |
| OC1=CC(Cl)CN1Cc1ccccc1 | O=C1CC(Cl)CN1Cc1ccccc1 | -25.0 | -24.9 |